Conformers, calculated (isolated molecules, atoms numbered as in the SMILES, hydrogens last, from a machine-learned potential, ±0.1 kcal/mol)

O[C@@H]1CC[C@H](C2CC2)CC1:

{"conformer": "1", "shape": "H11-O1-C2-C3 -57°; C4-C5-C6-C7 153°; O1 on C2 axial; C6 on C5 equatorial", "relative_energy_kcal_per_mol": 0.00}
{"conformer": "2", "shape": "H11-O1-C2-C3 -58°; C4-C5-C6-C7 -152°; O1 on C2 axial; C6 on C5 equatorial", "relative_energy_kcal_per_mol": 1.62}
{"conformer": "3", "shape": "H11-O1-C2-C3 67°; C4-C5-C6-C7 29°; O1 on C2 axial; C6 on C5 equatorial", "relative_energy_kcal_per_mol": 2.26}
{"conformer": "4", "shape": "H11-O1-C2-C3 172°; C4-C5-C6-C7 82°", "relative_energy_kcal_per_mol": 5.93}
{"conformer": "5", "shape": "H11-O1-C2-C3 -54°; C4-C5-C6-C7 156°", "relative_energy_kcal_per_mol": 6.24}

O[C@@H]1CC[C@@H](C2CC2)CC1:

{"conformer": "1", "shape": "H11-O1-C2-C3 178°; C4-C5-C6-C7 -153°; O1 on C2 equatorial; C6 on C5 equatorial", "relative_energy_kcal_per_mol": 0.00}
{"conformer": "2", "shape": "H11-O1-C2-C3 61°; C4-C5-C6-C7 -83°; O1 on C2 equatorial; C6 on C5 equatorial", "relative_energy_kcal_per_mol": 0.21}
{"conformer": "3", "shape": "H11-O1-C2-C3 176°; C4-C5-C6-C7 -27°; O1 on C2 equatorial; C6 on C5 equatorial", "relative_energy_kcal_per_mol": 1.68}
{"conformer": "4", "shape": "H11-O1-C2-C3 -58°; C4-C5-C6-C7 -153°; O1 on C2 axial; C6 on C5 axial", "relative_energy_kcal_per_mol": 1.69}
{"conformer": "5", "shape": "H11-O1-C2-C3 61°; C4-C5-C6-C7 152°; O1 on C2 equatorial; C6 on C5 equatorial", "relative_energy_kcal_per_mol": 1.89}

CC[C@]1(COC)CCC[C@]1(O)C(=O)O[C@H]1CCNC[C@H]1C(C)(C)C:

{"conformer": "1", "shape": "C1-C2-C3-C4 -60°; C2-C3-C4-O5 -166°; C3-C4-O5-C6 -177°; C9-C10-O11-H41 -83°; C9-C10-C12-O13 -68°; O14 on C15 axial; C21 on C20 equatorial", "relative_energy_kcal_per_mol": 0.00}
{"conformer": "2", "shape": "C1-C2-C3-C4 60°; C2-C3-C4-O5 -82°; C3-C4-O5-C6 177°; C9-C10-O11-H41 -139°; C9-C10-C12-O13 -45°; O14 on C15 axial; C21 on C20 equatorial", "relative_energy_kcal_per_mol": 0.05}
{"conformer": "3", "shape": "C1-C2-C3-C4 60°; C2-C3-C4-O5 -77°; C3-C4-O5-C6 -119°; C9-C10-O11-H41 -139°; C9-C10-C12-O13 139°; O14 on C15 axial; C21 on C20 equatorial; hydrogen bond O11-H···O13 2.01 Å", "relative_energy_kcal_per_mol": 0.58}
{"conformer": "4", "shape": "C1-C2-C3-C4 -61°; C2-C3-C4-O5 -62°; C3-C4-O5-C6 177°; C9-C10-O11-H41 -124°; C9-C10-C12-O13 124°; hydrogen bond O11-H···O13 1.95 Å", "relative_energy_kcal_per_mol": 3.33}
{"conformer": "5", "shape": "C1-C2-C3-C4 59°; C2-C3-C4-O5 176°; C3-C4-O5-C6 -175°; C9-C10-O11-H41 154°; C9-C10-C12-O13 166°; O14 on C15 equatorial; C21 on C20 axial; hydrogen bond O11-H···O5 1.83 Å", "relative_energy_kcal_per_mol": 4.01}

CC[C@]1(COC)CCC[C@]1(O)C(=O)O[C@@H]1CCNC[C@H]1C(C)(C)C:

{"conformer": "1", "shape": "C1-C2-C3-C4 53°; C2-C3-C4-O5 53°; C3-C4-O5-C6 178°; C9-C10-O11-H41 110°; C9-C10-C12-O13 -32°; O14 on C15 equatorial; C21 on C20 equatorial; hydrogen bond O11-H···O5 1.84 Å", "relative_energy_kcal_per_mol": 0.00}
{"conformer": "2", "shape": "C1-C2-C3-C4 -39°; C2-C3-C4-O5 -57°; C3-C4-O5-C6 179°; C9-C10-O11-H41 -164°; C9-C10-C12-O13 -23°; O14 on C15 axial; C21 on C20 axial", "relative_energy_kcal_per_mol": 2.35}
{"conformer": "3", "shape": "C1-C2-C3-C4 65°; C2-C3-C4-O5 -174°; C3-C4-O5-C6 -177°; C9-C10-O11-H41 -128°; C9-C10-C12-O13 131°; hydrogen bond O11-H···O13 1.98 Å", "relative_energy_kcal_per_mol": 3.00}
{"conformer": "4", "shape": "C1-C2-C3-C4 58°; C2-C3-C4-O5 40°; C3-C4-O5-C6 168°; C9-C10-O11-H41 -156°; C9-C10-C12-O13 142°; hydrogen bond O11-H···O13 2.16 Å", "relative_energy_kcal_per_mol": 3.71}
{"conformer": "5", "shape": "C1-C2-C3-C4 -56°; C2-C3-C4-O5 -36°; C3-C4-O5-C6 -80°; C9-C10-O11-H41 -161°; C9-C10-C12-O13 -36°; O14 on C15 equatorial; C21 on C20 equatorial", "relative_energy_kcal_per_mol": 3.99}

CC[C@]1(COC)CCC[C@]1(O)C(=O)O[C@@H]1CCNC[C@@H]1C(C)(C)C:

{"conformer": "1", "shape": "C1-C2-C3-C4 62°; C2-C3-C4-O5 -174°; C3-C4-O5-C6 -177°; C9-C10-O11-H41 -146°; C9-C10-C12-O13 -43°; O14 on C15 axial; C21 on C20 equatorial", "relative_energy_kcal_per_mol": 0.00}
{"conformer": "2", "shape": "C1-C2-C3-C4 159°; C2-C3-C4-O5 -71°; C3-C4-O5-C6 175°; C9-C10-O11-H41 -143°; C9-C10-C12-O13 143°; O14 on C15 axial; C21 on C20 equatorial; hydrogen bond O11-H···O13 2.00 Å", "relative_energy_kcal_per_mol": 0.88}
{"conformer": "3", "shape": "C1-C2-C3-C4 55°; C2-C3-C4-O5 52°; C3-C4-O5-C6 173°; C9-C10-O11-H41 36°; C9-C10-C12-O13 -25°; O14 on C15 axial; C21 on C20 equatorial", "relative_energy_kcal_per_mol": 1.03}
{"conformer": "4", "shape": "C1-C2-C3-C4 -54°; C2-C3-C4-O5 -166°; C3-C4-O5-C6 -179°; C9-C10-O11-H41 -51°; C9-C10-C12-O13 -36°; O14 on C15 axial; C21 on C20 equatorial", "relative_energy_kcal_per_mol": 1.27}
{"conformer": "5", "shape": "C1-C2-C3-C4 52°; C2-C3-C4-O5 174°; C3-C4-O5-C6 -173°; C9-C10-O11-H41 150°; C9-C10-C12-O13 -160°; O14 on C15 equatorial; C21 on C20 axial; hydrogen bond O11-H···O5 1.78 Å", "relative_energy_kcal_per_mol": 2.43}

S[C@]12NCCCN(Cc3ccc4c(c3)CCC4)[C@H]1CSCCN2:

{"conformer": "1", "shape": "H24-S1-C2-N3 -82°; C6-N7-C8-C9 -64°; N7-C8-C9-C10 -52°", "relative_energy_kcal_per_mol": 0.00}
{"conformer": "2", "shape": "H24-S1-C2-N3 -67°; C6-N7-C8-C9 158°; N7-C8-C9-C10 127°", "relative_energy_kcal_per_mol": 4.65}
{"conformer": "3", "shape": "H24-S1-C2-N3 83°; C6-N7-C8-C9 166°; N7-C8-C9-C10 120°", "relative_energy_kcal_per_mol": 5.88}
{"conformer": "4", "shape": "H24-S1-C2-N3 79°; C6-N7-C8-C9 164°; N7-C8-C9-C10 -63°", "relative_energy_kcal_per_mol": 6.21}
{"conformer": "5", "shape": "H24-S1-C2-N3 -52°; C6-N7-C8-C9 64°; N7-C8-C9-C10 -132°", "relative_energy_kcal_per_mol": 7.00}